Calculated forces (±0.009 eV/Å), one bond to hydrogen stretched or pressed. Atoms in the order of the SMILES, hydrogens last

molecule                  bond     relaxed length (Å)  length (Å)  force on H, away from its neighbour (eV/Å)  energy above the relaxed shape (eV)
COc1ccc(/C(CCCO)=N\O)cc1  C8–H21   1.09                1.00        3.73                                        0.15
C=CC/C=C\C(=C)N(C)C       C10–H23  1.10                1.43        -4.04                                       0.92